Deprotonation enthalpy by substituent (computed, gas phase, 298.15 K, from a machine-learned potential, ±2 kJ/mol)

substituent	molecule	product	deprotonation enthalpy (kJ/mol)
nitro	O=[N+]([O-])CC#CCO	O=[N+]([O-])[CH-]C#CCO	1404.6
formyl	O=CCC#CCO	O=C[CH-]C#CCO	1428.8
carboxy	O=C(O)CC#CCO	O=C(O)[CH-]C#CCO	1439.4
cyano	N#CCC#CCO	N#C[CH-]C#CCO	1441.2
acetyl	CC(=O)CC#CCO	CC(=O)[CH-]C#CCO	1443.3
methylsulfonyl	CS(=O)(=O)CC#CCO	CS(=O)(=O)[CH-]C#CCO	1444.0
methoxycarbonyl	COC(=O)CC#CCO	COC(=O)[CH-]C#CCO	1458.0
carbamoyl	NC(=O)CC#CCO	NC(=O)[CH-]C#CCO	1465.0